Calculated conformers (isolated molecules, atoms numbered as in the SMILES, hydrogens last, from a machine-learned potential, ±0.4 kJ/mol):

O=S(=O)(/C=C/c1noc(CSc2ccnnn2)n1)c1ccccc1

conformer,shape,energy above the lowest (kJ/mol)
1,O1-S2-C4-C5 1°; C4-C5-C6-N7 -178°; O8-C9-C10-S11 -156°; C9-C10-S11-C12 65°; C10-S11-C12-C13 -176°,0.00
2,O1-S2-C4-C5 132°; C4-C5-C6-N7 -176°; O8-C9-C10-S11 54°; C9-C10-S11-C12 76°; C10-S11-C12-C13 -176°,3.73
3,O1-S2-C4-C5 -131°; C4-C5-C6-N7 -177°; O8-C9-C10-S11 -122°; C9-C10-S11-C12 -83°; C10-S11-C12-C13 168°,4.34
4,O1-S2-C4-C5 132°; C4-C5-C6-N7 180°; O8-C9-C10-S11 96°; C9-C10-S11-C12 -175°; C10-S11-C12-C13 180°,5.32
5,O1-S2-C4-C5 -130°; C4-C5-C6-N7 -179°; O8-C9-C10-S11 -141°; C9-C10-S11-C12 178°; C10-S11-C12-C13 -178°,5.63

O=C1N[C@H](Cc2ccccc2)[C@H]1Cl

conformer,shape,energy above the lowest (kJ/mol)
1,N3-C4-C5-C6 65°; C4-C5-C6-C7 -95°,0.00
2,N3-C4-C5-C6 -170°; C4-C5-C6-C7 -77°,3.10
3,N3-C4-C5-C6 -59°; C4-C5-C6-C7 -98°,3.94
4,N3-C4-C5-C6 -55°; C4-C5-C6-C7 84°,3.95

O=C1N[C@H](Cc2ccccc2)[C@@H]1Cl

conformer,shape,energy above the lowest (kJ/mol)
1,N3-C4-C5-C6 66°; C4-C5-C6-C7 84°,0.00
2,N3-C4-C5-C6 174°; C4-C5-C6-C7 -72°,5.40
3,N3-C4-C5-C6 -15°; C4-C5-C6-C7 -92°,14.53

C=C[C@H]1CC[C@H](S(=O)(=O)CC)[C@H]1C(N)=O

conformer,shape,energy above the lowest (kJ/mol)
1,C1-C2-C3-C4 124°; C5-C6-S7-O8 -53°; C6-S7-C10-C11 65°; C6-C12-C13-N14 -143°; C12-C13-N14-H31 7°,0.00
2,C1-C2-C3-C4 122°; C5-C6-S7-O8 -66°; C6-S7-C10-C11 -177°; C6-C12-C13-N14 -169°; C12-C13-N14-H31 -12°,2.77
3,C1-C2-C3-C4 7°; C5-C6-S7-O8 -53°; C6-S7-C10-C11 61°; C6-C12-C13-N14 -28°; C12-C13-N14-H31 -23°; hydrogen bond N14-H···O9 1.91 Å,3.04
4,C1-C2-C3-C4 7°; C5-C6-S7-O8 177°; C6-S7-C10-C11 177°; C6-C12-C13-N14 -26°; C12-C13-N14-H31 -23°; hydrogen bond N14-H···O8 1.90 Å,3.30
5,C1-C2-C3-C4 -4°; C5-C6-S7-O8 -53°; C6-S7-C10-C11 66°; C6-C12-C13-N14 -144°; C12-C13-N14-H31 179°,4.60

C=C[C@H]1CC[C@H](S(=O)(=O)CC)[C@@H]1C(N)=O

conformer,shape,energy above the lowest (kJ/mol)
1,C1-C2-C3-C4 116°; C5-C6-S7-O8 -100°; C6-S7-C10-C11 -69°; C6-C12-C13-N14 -153°; C12-C13-N14-H31 -178°,0.00
2,C1-C2-C3-C4 -9°; C5-C6-S7-O8 -171°; C6-S7-C10-C11 -179°; C6-C12-C13-N14 91°; C12-C13-N14-H31 -22°; hydrogen bond N14-H···O8 2.22 Å,3.15
3,C1-C2-C3-C4 -123°; C5-C6-S7-O8 29°; C6-S7-C10-C11 178°; C6-C12-C13-N14 -150°; C12-C13-N14-H31 -179°,4.12
4,C1-C2-C3-C4 123°; C5-C6-S7-O8 -169°; C6-S7-C10-C11 -179°; C6-C12-C13-N14 94°; C12-C13-N14-H31 -22°; hydrogen bond N14-H···O8 2.27 Å,5.19

C=C[C@H]1CC[C@@H](S(=O)(=O)CC)[C@@H]1C(N)=O

conformer,shape,energy above the lowest (kJ/mol)
1,C1-C2-C3-C4 1°; C5-C6-S7-O8 175°; C6-S7-C10-C11 -64°; C6-C12-C13-N14 70°; C12-C13-N14-H31 -177°; hydrogen bond N14-H···O8 2.02 Å,0.00
2,C1-C2-C3-C4 131°; C5-C6-S7-O8 162°; C6-S7-C10-C11 64°; C6-C12-C13-N14 85°; C12-C13-N14-H31 -172°; hydrogen bond N14-H···O8 2.09 Å,2.50
3,C1-C2-C3-C4 2°; C5-C6-S7-O8 169°; C6-S7-C10-C11 179°; C6-C12-C13-N14 70°; C12-C13-N14-H31 -8°; hydrogen bond N14-H···O8 2.01 Å,2.71
4,C1-C2-C3-C4 122°; C5-C6-S7-O8 -60°; C6-S7-C10-C11 -84°; C6-C12-C13-N14 -172°; C12-C13-N14-H31 10°,3.46
5,C1-C2-C3-C4 126°; C5-C6-S7-O8 171°; C6-S7-C10-C11 -180°; C6-C12-C13-N14 171°; C12-C13-N14-H31 172°,4.69